# Conformers (computed, isolated molecules, atoms numbered as in the SMILES, hydrogens last, ±0.1 kcal/mol)

## N#Cc1ccc([C@@H]2C[C@@H]2/C=C\N)cc1

conformer	shape	ΔE (kcal/mol)
1	C5-C6-C7-C8 19°; C8-C9-C10-C11 49°; C10-C11-N12-H23 154°	0.00
2	C5-C6-C7-C8 21°; C8-C9-C10-C11 64°; C10-C11-N12-H23 -19°	0.23
3	C5-C6-C7-C8 136°; C8-C9-C10-C11 -167°; C10-C11-N12-H23 -152°	0.44
4	C5-C6-C7-C8 157°; C8-C9-C10-C11 64°; C10-C11-N12-H23 -19°	0.79

## N#Cc1ccc([C@@H]2C[C@H]2/C=C\N)cc1

conformer	shape	ΔE (kcal/mol)
1	C5-C6-C7-C8 -153°; C8-C9-C10-C11 127°; C10-C11-N12-H23 155°	0.00
2	C5-C6-C7-C8 -147°; C8-C9-C10-C11 141°; C10-C11-N12-H23 -20°	0.12
3	C5-C6-C7-C8 33°; C8-C9-C10-C11 -62°; C10-C11-N12-H23 19°	0.88
4	C5-C6-C7-C8 121°; C8-C9-C10-C11 -65°; C10-C11-N12-H23 153°	2.11

## N#Cc1ccc(/C=C/C2CC2)cc1

conformer	shape	ΔE (kcal/mol)
1	C5-C6-C7-C8 20°; C7-C8-C9-C10 91°	0.00
2	C5-C6-C7-C8 11°; C7-C8-C9-C10 -15°	0.11

## N#Cc1ccc(/C=C\[C@@H]2C[C@H]2C(F)(F)F)cc1

conformer	shape	ΔE (kcal/mol)
1	C5-C6-C7-C8 -35°; C7-C8-C9-C10 -47°; C10-C11-C12-F13 -86°	0.00
2	C5-C6-C7-C8 37°; C7-C8-C9-C10 110°; C10-C11-C12-F13 -86°	0.14
3	C5-C6-C7-C8 33°; C7-C8-C9-C10 117°; C10-C11-C12-F13 40°	0.15

## N#Cc1ccc(/C=C/[C@@H]2C[C@@H]2C(N)=O)cc1

conformer	shape	ΔE (kcal/mol)
1	C5-C6-C7-C8 -175°; C7-C8-C9-C10 -148°; C10-C11-C12-N13 162°; C11-C12-N13-H25 174°	0.00
2	C5-C6-C7-C8 -12°; C7-C8-C9-C10 -2°; C10-C11-C12-N13 175°; C11-C12-N13-H25 11°	2.74
3	C5-C6-C7-C8 -21°; C7-C8-C9-C10 -24°; C10-C11-C12-N13 28°; C11-C12-N13-H25 174°	4.85
4	C5-C6-C7-C8 156°; C7-C8-C9-C10 -25°; C10-C11-C12-N13 30°; C11-C12-N13-H25 13°	4.86

## N#Cc1ccc(/C=C\[C@@H]2C[C@@H]2C(N)=O)cc1

conformer	shape	ΔE (kcal/mol)
1	C5-C6-C7-C8 -40°; C7-C8-C9-C10 -160°; C10-C11-C12-N13 161°; C11-C12-N13-H25 -6°	0.00
2	C5-C6-C7-C8 -38°; C7-C8-C9-C10 -165°; C10-C11-C12-N13 163°; C11-C12-N13-H25 -5°	0.01
3	C5-C6-C7-C8 -37°; C7-C8-C9-C10 -52°; C10-C11-C12-N13 160°; C11-C12-N13-H25 -176°	2.38
4	C5-C6-C7-C8 137°; C7-C8-C9-C10 -178°; C10-C11-C12-N13 14°; C11-C12-N13-H25 175°	2.43
5	C5-C6-C7-C8 49°; C7-C8-C9-C10 162°; C10-C11-C12-N13 163°; C11-C12-N13-H25 173°	2.54